## Computed heats of reaction (gas phase, 298.15 K, ±2 kJ/mol)

| reaction | type | heat of reaction (kJ/mol) |
| --- | --- | --- |
| NCC1OC1C1CO1 + ClCl (chlorine) ⇌ NCC1(Cl)OC1C1CO1 + Cl (hydrogen chloride) | chlorination of a saturated carbon | -130.1 |
| NCC1OC1C1CO1 + O (water) ⇌ NCC(O)C(O)C1CO1 | opening of the epoxide with water | -104.4 |
| NCC1OC1C1CO1 + C (methane) ⇌ CC1OC1C1CO1 + CN (methylamine) | exchange of groups with methane | 22.0 |
| NCC1OC1C1CO1 + O (water) ⇌ NCC1OC1C(O)CO | opening of the epoxide with water | -100.9 |